Electron affinities of radicals, computed (gas phase, 298.15 K, from a machine-learned potential, ±0.02 eV)

radical                  anion                     electron affinity (eV)
[CH2]C(=O)NCP(=O)(OC)OC  [CH2-]C(=O)NCP(=O)(OC)OC  1.916
COP(=O)(C[N]C(C)=O)OC    COP(=O)(C[N-]C(C)=O)OC    3.055